# Electron affinities of radicals, calculated (gas phase, 298.15 K, ±1.8 kJ/mol)

radical,anion,electron affinity (kJ/mol)
C=C([O])CCF,C=C([O-])CCF,203